**Calculated geometry (isolated molecules, Å, at the energy minimum)**

32
C12H16N2O2
H -0.456 1.414 1.828
H 3.335 -2.859 -1.006
C -2.517 1.353 1.215
N 4.803 -0.399 1.551
C 3.731 -2.160 -0.284
C 1.499 -1.083 -0.142
C -0.661 0.895 -1.087
H -2.997 1.440 2.190
C 2.930 -1.183 0.267
H -1.250 -0.105 2.182
H -0.594 1.961 -0.853
N 5.577 -1.345 1.019
C -3.464 0.651 0.237
H -3.385 -0.436 0.341
H -2.366 2.376 0.864
C -0.542 0.068 0.186
C 5.058 -2.194 0.135
O 1.003 -1.796 -0.979
C -3.238 1.065 -1.216
H 5.749 -2.931 -0.248
H -0.955 -0.922 -0.007
H -1.868 0.998 -2.855
H 0.188 0.650 -1.725
H -4.072 0.710 -1.824
H -4.490 0.907 0.504
O 0.859 -0.123 0.526
H 2.956 0.468 1.661
C -1.943 0.573 -1.853
C -1.160 0.681 1.431
H -3.267 2.158 -1.262
H -1.990 -0.512 -1.984
C 3.525 -0.321 1.190
SMILES: O=C(OC1CCCCCC1)c1ccnnc1

33
C15H16O2
C 0.499 0.962 -2.261
C 0.903 -0.147 -1.644
C 0.907 -2.757 2.037
H -0.032 -1.611 -0.425
H -2.014 3.039 -5.695
H 1.034 -3.359 1.146
O -0.342 3.305 -4.190
C -1.731 2.006 -2.699
C 1.572 -0.746 0.683
C 1.166 -1.387 1.981
H 1.988 0.246 0.866
H -1.095 0.038 1.186
H -2.156 1.029 -2.929
H 1.201 0.432 3.114
C -1.071 1.414 -0.388
C -0.560 1.877 -1.720
C 0.335 -2.594 4.372
C 0.592 -1.229 4.330
C -1.355 2.689 -3.985
H 2.353 -1.344 0.208
C 0.397 -0.608 -0.311
H 0.016 -3.060 5.294
H 1.669 -0.760 -2.106
H 0.302 -4.422 3.245
H 0.938 1.240 -3.211
H 0.473 -0.628 5.221
C 0.495 -3.359 3.220
H -1.834 2.028 0.078
O -2.321 2.555 -4.918
H -2.535 2.597 -2.254
H -0.130 2.879 -1.613
C -0.663 0.304 0.228
C 1.003 -0.632 3.142
SMILES: O=C(O)C[C@@H]1C=C[C@@H](Cc2ccccc2)C=C1